# Bond lengths and angles of CC(=O)CCC[C@@H](Cl)c1ccc(C#N)cc1 (calculated, isolated molecules, atoms numbered as in the SMILES, hydrogens last)

| bond | length (Å) |
| --- | --- |
| C1-C2 | 1.505 |
| C2=O3 | 1.215 |
| C2-C4 | 1.511 |
| C4-C5 | 1.537 |
| C5-C6 | 1.525 |
| C6-C7 | 1.524 |
| C7-Cl8 | 1.798 |
| C7-C9 | 1.503 |
| C9:C10 | 1.395 |
| C10:C11 | 1.387 |
| C11:C12 | 1.395 |
| C12-C13 | 1.434 |
| C13#N14 | 1.158 |
| C12:C15 | 1.396 |
| C15:C16 | 1.386 |
| C16:C9 | 1.393 |

| angle | value (degrees) |
| --- | --- |
| C1-C2-O3 | 121.7 |
| C1-C2-C4 | 117.1 |
| O3-C2-C4 | 121.1 |
| C2-C4-C5 | 111.0 |
| C4-C5-C6 | 114.0 |
| C5-C6-C7 | 114.7 |
| C6-C7-Cl8 | 109.7 |
| C6-C7-C9 | 111.1 |
| Cl8-C7-C9 | 111.6 |
| C7-C9-C10 | 117.9 |
| C7-C9-C16 | 122.4 |
| C10-C9-C16 | 119.6 |
| C9-C10-C11 | 120.5 |
| C10-C11-C12 | 119.6 |